Bond dissociation enthalpies of COc1ccc(C(C(=O)O)C(=O)O)cc1 (calculated, gas phase, 298.15 K, some bonds left out, machine-learned potential, ±0.6 kcal/mol):

bond,radicals formed,bond dissociation enthalpy (kcal/mol)
C-O,[CH3] + [O]c1ccc(C(C(=O)O)C(=O)O)cc1,65.6
C-C,COc1ccc([CH]C(=O)O)cc1 + O=[C]O,70.6
C-H,COc1ccc([C](C(=O)O)C(=O)O)cc1 + [H],83.1
C-C,COc1cc[c]cc1 + O=C(O)[CH]C(=O)O,94.4
C-H,[CH2]Oc1ccc(C(C(=O)O)C(=O)O)cc1 + [H],97.8
C-O,C[O] + O=C(O)C(C(=O)O)c1cc[c]cc1,102.4
C-O,COc1ccc(C([C]=O)C(=O)O)cc1 + [OH],109.3
C-H,COc1c[c]c(C(C(=O)O)C(=O)O)cc1 + [H],112.8
C-H,COc1[c]cc(C(C(=O)O)C(=O)O)cc1 + [H],112.8